Computed electron affinities of radicals (gas phase, 298.15 K, machine-learned potential, ±0.02 eV)

| radical | anion | electron affinity (eV) |
| --- | --- | --- |
| C[N]c1ccccc1C | C[N-]c1ccccc1C | 1.606 |
| C[N]c1ccccc1CNc1cc(C(F)(F)NC)c(O)nn1 | C[N-]c1ccccc1CNc1cc(C(F)(F)NC)c(O)nn1 | 2.304 |
| CNc1ccccc1C[N]c1cc(C(F)(F)NC)c(O)nn1 | CNc1ccccc1C[N-]c1cc(C(F)(F)NC)c(O)nn1 | 2.713 |
| CNc1ccccc1CNc1cc(C(F)(F)NC)c([O])nn1 | CNc1ccccc1CNc1cc(C(F)(F)NC)c([O-])nn1 | 3.144 |
| C[N]c1ccccc1Cl | C[N-]c1ccccc1Cl | 1.900 |
| C[N]c1ccccc1F | C[N-]c1ccccc1F | 1.787 |
| CNc1ccccc1[N]Cc1onnc1OC(=O)C1(O)CS1 | CNc1ccccc1[N-]Cc1onnc1OC(=O)C1(O)CS1 | 2.408 |
| C[N]c1cccnc1 | C[N-]c1cccnc1 | 1.840 |
| C[N]c1cccnc1CO | C[N-]c1cccnc1CO | 2.203 |